## Computed conformers (gas phase, atoms numbered as in the SMILES, hydrogens last, machine-learned potential, ±0.1 kcal/mol)

### C=C/C=C\C(=C)CC(C)=O

conformer: shape, relative energy (kcal/mol)
1: C1-C2-C3-C4 -178°; C3-C4-C5-C6 176°; C4-C5-C7-C8 -69°; C5-C7-C8-C9 -38°, 0.00
2: C1-C2-C3-C4 178°; C3-C4-C5-C6 -48°; C4-C5-C7-C8 -60°; C5-C7-C8-C9 -51°, 0.17
3: C1-C2-C3-C4 -174°; C3-C4-C5-C6 43°; C4-C5-C7-C8 -69°; C5-C7-C8-C9 -82°, 0.60
4: C1-C2-C3-C4 -178°; C3-C4-C5-C6 47°; C4-C5-C7-C8 88°; C5-C7-C8-C9 -51°, 0.95
5: C1-C2-C3-C4 177°; C3-C4-C5-C6 -48°; C4-C5-C7-C8 -89°; C5-C7-C8-C9 74°, 1.01

### C=C/C=C\C(=C)S(C)(=O)=O

1: C1-C2-C3-C4 177°; C3-C4-C5-C6 -49°; C4-C5-S7-C8 -69°, 0.00
2: C1-C2-C3-C4 174°; C3-C4-C5-C6 -43°; C4-C5-S7-C8 74°, 1.87

### C=C/C=C/C(=C)c1ccc(Cl)cc1

1: C1-C2-C3-C4 180°; C3-C4-C5-C6 -180°; C4-C5-C7-C8 90°, 0.00
2: C1-C2-C3-C4 180°; C3-C4-C5-C6 -36°; C4-C5-C7-C8 147°, 0.94
3: C1-C2-C3-C4 -30°; C3-C4-C5-C6 170°; C4-C5-C7-C8 -54°, 2.43
4: C1-C2-C3-C4 -31°; C3-C4-C5-C6 -37°; C4-C5-C7-C8 -33°, 3.82
5: C1-C2-C3-C4 -29°; C3-C4-C5-C6 40°; C4-C5-C7-C8 -146°, 4.24

### C=C/C=C\C(=C)c1ccc(Cl)cc1

1: C1-C2-C3-C4 -175°; C3-C4-C5-C6 48°; C4-C5-C7-C8 33°, 0.00
2: C1-C2-C3-C4 177°; C3-C4-C5-C6 156°; C4-C5-C7-C8 135°, 0.26
3: C1-C2-C3-C4 -42°; C3-C4-C5-C6 151°; C4-C5-C7-C8 -40°, 3.69
4: C1-C2-C3-C4 42°; C3-C4-C5-C6 61°; C4-C5-C7-C8 -151°, 4.68

### C=C/C=C/C(=C)c1ccc(F)cc1

1: C1-C2-C3-C4 -180°; C3-C4-C5-C6 -180°; C4-C5-C7-C8 -90°, 0.00
2: C1-C2-C3-C4 180°; C3-C4-C5-C6 -36°; C4-C5-C7-C8 146°, 0.96
3: C1-C2-C3-C4 -31°; C3-C4-C5-C6 171°; C4-C5-C7-C8 -55°, 2.44
4: C1-C2-C3-C4 -32°; C3-C4-C5-C6 -37°; C4-C5-C7-C8 147°, 3.84
5: C1-C2-C3-C4 31°; C3-C4-C5-C6 -40°; C4-C5-C7-C8 -34°, 4.26

### C=C/C=C\C(=C)c1ccc(F)cc1

1: C1-C2-C3-C4 176°; C3-C4-C5-C6 -48°; C4-C5-C7-C8 -34°, 0.00
2: C1-C2-C3-C4 -177°; C3-C4-C5-C6 -156°; C4-C5-C7-C8 -135°, 0.27
3: C1-C2-C3-C4 174°; C3-C4-C5-C6 -45°; C4-C5-C7-C8 42°, 1.77
4: C1-C2-C3-C4 -41°; C3-C4-C5-C6 151°; C4-C5-C7-C8 -40°, 3.78
5: C1-C2-C3-C4 -41°; C3-C4-C5-C6 -61°; C4-C5-C7-C8 150°, 4.71